**Calculated electron affinities of radicals (isolated molecules, 298.15 K, ±0.4 kcal/mol)**

radical: anion, electron affinity (kcal/mol)
[C]#CC[SiH2]OCC=O: [C-]#CC[SiH2]OCC=O, 75.1
[C]#C[SiH2]OC: [C-]#C[SiH2]OC, 80.2